Electron affinities of radicals (calculated, gas phase, 298.15 K, machine-learned potential, ±0.02 eV)

radical	anion	electron affinity (eV)
[CH2]C(=O)c1cscc1N(C)C	[CH2-]C(=O)c1cscc1N(C)C	2.139